Calculated conformers (isolated molecules, atoms numbered as in the SMILES, hydrogens last, machine-learned potential, ±0.4 kJ/mol)

CC(=O)n1ncc(Sc2ccccc2)n1:

conformer	shape	relative energy (kJ/mol)
1	C1-C2-N4-N5 180°; C6-C7-S8-C9 -1°; C7-S8-C9-C10 91°	0.00
2	C1-C2-N4-N5 179°; C6-C7-S8-C9 18°; C7-S8-C9-C10 73°	0.16
3	C1-C2-N4-N5 0°; C6-C7-S8-C9 19°; C7-S8-C9-C10 72°	0.77
4	C1-C2-N4-N5 -180°; C6-C7-S8-C9 180°; C7-S8-C9-C10 91°	2.15
5	C1-C2-N4-N5 1°; C6-C7-S8-C9 -169°; C7-S8-C9-C10 105°	2.84

CC(=O)n1ncnc1C#CS:

conformer	shape	relative energy (kJ/mol)
1	C1-C2-N4-N5 0°	0.00
2	C1-C2-N4-N5 0°	0.70
3	C1-C2-N4-N5 -180°	20.81

CC(=O)n1ncnc1OC[Si](C)(C)C:

conformer	shape	relative energy (kJ/mol)
1	C1-C2-N4-N5 0°; N7-C8-O9-C10 0°; C8-O9-C10-Si11 180°; O9-C10-Si11-C12 -60°	0.00
2	C1-C2-N4-N5 2°; N7-C8-O9-C10 5°; C8-O9-C10-Si11 95°; O9-C10-Si11-C12 -175°	2.72
3	C1-C2-N4-N5 2°; N7-C8-O9-C10 6°; C8-O9-C10-Si11 96°; O9-C10-Si11-C12 62°	2.73
4	C1-C2-N4-N5 0°; N7-C8-O9-C10 -2°; C8-O9-C10-Si11 -73°; O9-C10-Si11-C12 -125°	3.85
5	C1-C2-N4-N5 180°; N7-C8-O9-C10 -2°; C8-O9-C10-Si11 178°; O9-C10-Si11-C12 177°	14.23

CC(=O)n1nnc(/C=N/[C@@]2(/C=N/O)CCCCN[C@@H]2[N+](=O)[O-])n1:

conformer	shape	relative energy (kJ/mol)
1	C1-C2-N4-N5 0°; N6-C7-C8-N9 1°; C8-N9-C10-C11 23°; N9-C10-C11-N12 -130°; C11-N12-O13-H29 -176°	0.00
2	C1-C2-N4-N5 2°; N6-C7-C8-N9 178°; C8-N9-C10-C11 28°; N9-C10-C11-N12 153°; C11-N12-O13-H29 179°	7.73
3	C1-C2-N4-N5 2°; N6-C7-C8-N9 3°; C8-N9-C10-C11 172°; N9-C10-C11-N12 164°; C11-N12-O13-H29 179°; hydrogen bond N18-H···N12 2.19 Å	7.78
4	C1-C2-N4-N5 2°; N6-C7-C8-N9 179°; C8-N9-C10-C11 28°; N9-C10-C11-N12 -155°; C11-N12-O13-H29 -176°; hydrogen bond N18-H···N12 2.06 Å	8.06
5	C1-C2-N4-N5 1°; N6-C7-C8-N9 179°; C8-N9-C10-C11 32°; N9-C10-C11-N12 27°; C11-N12-O13-H29 177°	9.63

CC(=O)n1nnc(/C=N/[C@@]2(/C=N/O)CCCCN[C@H]2[N+](=O)[O-])n1:

conformer	shape	relative energy (kJ/mol)
1	C1-C2-N4-N5 -2°; N6-C7-C8-N9 -6°; C8-N9-C10-C11 15°; N9-C10-C11-N12 -135°; C11-N12-O13-H29 -176°; hydrogen bond N18-H···N9 2.19 Å	0.00
2	C1-C2-N4-N5 177°; N6-C7-C8-N9 180°; C8-N9-C10-C11 26°; N9-C10-C11-N12 -111°; C11-N12-O13-H29 -179°	13.07
3	C1-C2-N4-N5 -2°; N6-C7-C8-N9 -2°; C8-N9-C10-C11 22°; N9-C10-C11-N12 34°; C11-N12-O13-H29 177°	13.26
4	C1-C2-N4-N5 -1°; N6-C7-C8-N9 5°; C8-N9-C10-C11 34°; N9-C10-C11-N12 -96°; C11-N12-O13-H29 178°	13.88
5	C1-C2-N4-N5 3°; N6-C7-C8-N9 -175°; C8-N9-C10-C11 41°; N9-C10-C11-N12 -111°; C11-N12-O13-H29 -180°	14.25

CC(=O)n1nnc(/C=N\[C@@]2(/C=N/O)CCCCN[C@H]2[N+](=O)[O-])n1:

conformer	shape	relative energy (kJ/mol)
1	C1-C2-N4-N5 -3°; N6-C7-C8-N9 147°; C8-N9-C10-C11 -41°; N9-C10-C11-N12 154°; C11-N12-O13-H29 179°	0.00
2	C1-C2-N4-N5 1°; N6-C7-C8-N9 -14°; C8-N9-C10-C11 -48°; N9-C10-C11-N12 -39°; C11-N12-O13-H29 179°	12.15
3	C1-C2-N4-N5 179°; N6-C7-C8-N9 18°; C8-N9-C10-C11 42°; N9-C10-C11-N12 43°; C11-N12-O13-H29 -179°	15.85
4	C1-C2-N4-N5 169°; N6-C7-C8-N9 -169°; C8-N9-C10-C11 43°; N9-C10-C11-N12 43°; C11-N12-O13-H29 -179°	17.33
5	C1-C2-N4-N5 177°; N6-C7-C8-N9 -167°; C8-N9-C10-C11 24°; N9-C10-C11-N12 62°; C11-N12-O13-H29 -179°	18.13